Bond dissociation enthalpies, computed (gas phase, 298.15 K, some bonds left out, machine-learned potential, ±1.9 kJ/mol)

CCC=NCC(C)C

bond	radicals formed	bond dissociation enthalpy (kJ/mol)
C-N	CCC=[N] + [CH2]C(C)C	316.6
C-C	[CH2]N=CCC + C[CH]C	323.4
C-C	[CH3] + [CH2]C=NCC(C)C	328.6
C-H	C[CH]C=NCC(C)C + [H]	364.6
C-H	CCC=N[CH]C(C)C + [H]	365.2
C-C	C[CH]CN=CCC + [CH3]	373.4
C-C	[CH2]C + [CH]=NCC(C)C	374.4
C-H	CC[C]=NCC(C)C + [H]	404.4
C-H	CCC=NC[C](C)C + [H]	409.1
C-H	[CH2]C(C)CN=CCC + [H]	425.7
C-H	[CH2]CC=NCC(C)C + [H]	425.8

NC(=O)c1cocc1F

bond	radicals formed	bond dissociation enthalpy (kJ/mol)
C-N	[NH2] + O=[C]c1cocc1F	422.0
C-C	N[C]=O + Fc1[c]coc1	460.3
N-H	[NH]C(=O)c1cocc1F + [H]	475.7
C-H	NC(=O)c1[c]occ1F + [H]	508.6
C-H	NC(=O)c1co[c]c1F + [H]	511.1
C-F	NC(=O)c1[c]coc1 + [F]	532.6

C=CC(C=O)SC

bond	radicals formed	bond dissociation enthalpy (kJ/mol)
C-S	C=C[CH]C=O + C[S]	222.3
C-C	C=C[CH]SC + [CH]=O	269.5
C-S	C=CC([S])C=O + [CH3]	315.1
C-H	C=C[C](C=O)SC + [H]	323.2
C-C	[CH]=C + CS[CH]C=O	346.2
C-H	C=CC([C]=O)SC + [H]	379.0
C-H	[CH2]SC(C=C)C=O + [H]	397.1
C-H	C=[C]C(C=O)SC + [H]	452.3
C-H	[CH]=CC(C=O)SC + [H]	465.9

CCCOC(=O)CN

bond	radicals formed	bond dissociation enthalpy (kJ/mol)
C-H	CCCOC(=O)[CH]N + [H]	338.8
C-N	[CH2]C(=O)OCCC + [NH2]	345.9
C-C	CCCO[C]=O + [CH2]N	361.4
C-C	[CH2]C + [CH2]OC(=O)CN	373.8
C-C	[CH3] + [CH2]COC(=O)CN	379.9
C-H	CC[CH]OC(=O)CN + [H]	411.2
C-H	C[CH]COC(=O)CN + [H]	416.1
C-O	CCC[O] + NC[C]=O	416.6
N-H	CCCOC(=O)C[NH] + [H]	420.5
C-H	[CH2]CCOC(=O)CN + [H]	425.9

CCC=CCC1CC1

bond	radicals formed	bond dissociation enthalpy (kJ/mol)
C-C	[CH3] + [CH2]C=CCC1CC1	313.3
C-H	CCC=C[CH]C1CC1 + [H]	350.3
C-C	[CH2]C=CCC + [CH]1CC1	350.5
C-H	C[CH]C=CCC1CC1 + [H]	355.0
C-C	[CH]=CCC + [CH2]C1CC1	411.4
C-C	[CH2]C + [CH]=CCC1CC1	419.4
C-H	[CH2]CC=CCC1CC1 + [H]	424.9
C-H	CCC=CC[C]1CC1 + [H]	445.7
C-H	CC[C]=CCC1CC1 + [H]	453.1
C-H	CCC=[C]CC1CC1 + [H]	453.5
C-H	CCC=CCC1[CH]C1 + [H]	455.0

NC(F)C(=O)NCBr

bond	radicals formed	bond dissociation enthalpy (kJ/mol)
C-Br	[CH2]NC(=O)C(N)F + [Br]	266.8
C-C	N[CH]F + O=[C]NCBr	363.2
C-H	N[C](F)C(=O)NCBr + [H]	363.7
C-N	[NH2] + O=C([CH]F)NCBr	367.8
C-H	NC(F)C(=O)N[CH]Br + [H]	403.2
C-N	[NH]C(=O)C(N)F + [CH2]Br	406.1
C-N	NC(F)[C]=O + [NH]CBr	410.6
N-H	[NH]C(F)C(=O)NCBr + [H]	428.4
C-F	N[CH]C(=O)NCBr + [F]	431.8
N-H	NC(F)C(=O)[N]CBr + [H]	471.0

CC(N)CCS

bond	radicals formed	bond dissociation enthalpy (kJ/mol)
C-S	[CH2]CC(C)N + [SH]	312.4
C-C	C[CH]N + [CH2]CS	343.8
C-C	[CH3] + N[CH]CCS	347.8
C-C	[CH2]C(C)N + [CH2]S	352.7
C-N	C[CH]CCS + [NH2]	362.0
S-H	CC(N)CC[S] + [H]	363.6
C-H	C[C](N)CCS + [H]	381.0
C-H	CC(N)C[CH]S + [H]	389.1
C-H	CC(N)[CH]CS + [H]	412.4
N-H	CC([NH])CCS + [H]	419.3
C-H	[CH2]C(N)CCS + [H]	427.4

O=CC=CC=CCl

bond	radicals formed	bond dissociation enthalpy (kJ/mol)
C-H	O=[C]C=CC=CCl + [H]	379.4
C-Cl	[CH]=CC=CC=O + [Cl]	400.6
C-C	[CH]=O + [CH]=CC=CCl	413.7
C-H	O=CC=[C]C=CCl + [H]	426.2
C-H	O=CC=C[C]=CCl + [H]	426.8
C-H	O=CC=CC=[C]Cl + [H]	458.5
C-H	O=C[C]=CC=CCl + [H]	474.2
C-C	[CH]=CC=O + [CH]=CCl	498.1